Computed enthalpies of homolysis (isolated molecules, 298.15 K, from a machine-learned potential, ±0.4 kcal/mol):

CSSCC(F)(F)F

bond: radicals formed; enthalpy of homolysis (kcal/mol)
C-S: CS[S] + [CH2]C(F)(F)F; 59.0
C-S: methyl radical, [CH3] + FC(F)(F)CS[S]; 61.1
S-S: C[S] + FC(F)(F)C[S]; 64.8
C-C: [CH2]SSC + F[C](F)F; 92.6
C-H: CSS[CH]C(F)(F)F + hydrogen atom, [H]; 96.1
C-H: [CH2]SSCC(F)(F)F + hydrogen atom, [H]; 96.2
C-F: CSSC[C](F)F + fluorine atom, [F]; 125.3

CSSCC(F)F

C-S: CS[S] + [CH2]C(F)F; 59.5
C-S: methyl radical, [CH3] + FC(F)CS[S]; 59.7
S-S: C[S] + FC(F)C[S]; 64.7
C-C: [CH2]SSC + F[CH]F; 88.5
C-H: CSS[CH]C(F)F + hydrogen atom, [H]; 95.0
C-H: [CH2]SSCC(F)F + hydrogen atom, [H]; 95.6
C-H: CSSC[C](F)F + hydrogen atom, [H]; 100.3
C-F: CSSC[CH]F + fluorine atom, [F]; 118.9